**Conformers (computed, isolated molecules, atoms numbered as in the SMILES, hydrogens last, ±0.4 kJ/mol)**

**C[C@@H]1C[C@@](Oc2cc(N)nnn2)(S(C)(=O)=O)[C@H]2c3ncnnc3[C@@H]12**

conformer: shape | relative energy (kJ/mol)
1: C3-C4-O5-C6 -179°; C4-O5-C6-C7 -172°; C7-C8-N9-H32 168°; C3-C4-S13-C14 145° | 0.0
2: C3-C4-O5-C6 -168°; C4-O5-C6-C7 -176°; C7-C8-N9-H32 19°; C3-C4-S13-C14 176° | 10.4
3: C3-C4-O5-C6 54°; C4-O5-C6-C7 141°; C7-C8-N9-H32 -167°; C3-C4-S13-C14 161° | 11.7

**C[C@@H]1C[C@@](Oc2cc(N)nnn2)(S(C)(=O)=O)[C@H]2c3ncnnc3[C@H]12**

1: C3-C4-O5-C6 -54°; C4-O5-C6-C7 169°; C7-C8-N9-H32 -168°; C3-C4-S13-C14 -180° | 0.0
2: C3-C4-O5-C6 -150°; C4-O5-C6-C7 -20°; C7-C8-N9-H32 169°; C3-C4-S13-C14 -104° | 1.4
3: C3-C4-O5-C6 -154°; C4-O5-C6-C7 -180°; C7-C8-N9-H32 -18°; C3-C4-S13-C14 177° | 1.6
4: C3-C4-O5-C6 65°; C4-O5-C6-C7 174°; C7-C8-N9-H32 -167°; C3-C4-S13-C14 -19° | 5.7
5: C3-C4-O5-C6 16°; C4-O5-C6-C7 100°; C7-C8-N9-H32 -19°; C3-C4-S13-C14 177° | 9.0

**C1CNCS[C@@H](CO[C@@H]2C[C@@H]3CN[C@H]3CN2)C1**

1: S5-C6-C7-O8 -177°; C6-C7-O8-C9 -172°; C7-O8-C9-C10 -161°; O8 on C9 equatorial; C12 on C11 equatorial; N13 on C14 equatorial | 0.0
2: S5-C6-C7-O8 -68°; C6-C7-O8-C9 111°; C7-O8-C9-C10 -162°; O8 on C9 equatorial; C12 on C11 equatorial; N13 on C14 equatorial | 1.7
3: S5-C6-C7-O8 176°; C6-C7-O8-C9 81°; C7-O8-C9-C10 -162°; O8 on C9 equatorial; C12 on C11 equatorial; N13 on C14 equatorial | 2.5
4: S5-C6-C7-O8 -60°; C6-C7-O8-C9 -70°; C7-O8-C9-C10 -151°; O8 on C9 equatorial; C12 on C11 equatorial; N13 on C14 equatorial | 2.9
5: S5-C6-C7-O8 -69°; C6-C7-O8-C9 177°; C7-O8-C9-C10 -163°; O8 on C9 equatorial; C12 on C11 equatorial; N13 on C14 equatorial | 3.4